## Computed effects of one substituent (gas phase, 298.15 K, from a machine-learned potential, ±2 kJ/mol)

### Bond dissociation enthalpy

substituent,molecule,product,bond dissociation enthalpy (kJ/mol)
H,CSc1cccc(NC(C)=O)c1,CSc1[c]c(NC(C)=O)ccc1 + [H],469
methyl,CCC(=O)Nc1cccc(SC)c1,CCC(=O)Nc1[c]c(SC)ccc1 + [H],469
carboxy,CSc1cccc(NC(=O)CC(=O)O)c1,CSc1[c]c(NC(=O)CC(=O)O)ccc1 + [H],469
vinyl,C=CCC(=O)Nc1cccc(SC)c1,C=CCC(=O)Nc1[c]c(SC)ccc1 + [H],469
acetamido,CSc1cccc(NC(=O)CNC(C)=O)c1,CSc1[c]c(NC(=O)CNC(C)=O)ccc1 + [H],469
trifluoromethyl,CSc1cccc(NC(=O)CC(F)(F)F)c1,CSc1[c]c(NC(=O)CC(F)(F)F)ccc1 + [H],469
ethynyl,C#CCC(=O)Nc1cccc(SC)c1,C#CCC(=O)Nc1[c]c(SC)ccc1 + [H],469
hydroxy,CSc1cccc(NC(=O)CO)c1,CSc1[c]c(NC(=O)CO)ccc1 + [H],470
cyano,CSc1cccc(NC(=O)CC#N)c1,CSc1[c]c(NC(=O)CC#N)ccc1 + [H],470
dimethylamino,CSc1cccc(NC(=O)CN(C)C)c1,CSc1[c]c(NC(=O)CN(C)C)ccc1 + [H],470
acetoxy,CSc1cccc(NC(=O)COC(C)=O)c1,CSc1[c]c(NC(=O)COC(C)=O)ccc1 + [H],470
fluoro,CSc1cccc(NC(=O)CF)c1,CSc1[c]c(NC(=O)CF)ccc1 + [H],470

### Proton affinity

substituent,molecule,product,proton affinity (kJ/mol)
nitro,NC(C(=O)OCF)[N+](=O)[O-],NC(C(=[OH+])OCF)[N+](=O)[O-],780
fluoro,NC(F)C(=O)OCF,NC(F)C(=[OH+])OCF,792
cyano,N#CC(N)C(=O)OCF,N#CC(N)C(=[OH+])OCF,793
chloro,NC(Cl)C(=O)OCF,NC(Cl)C(=[OH+])OCF,799
trifluoromethyl,NC(C(=O)OCF)C(F)(F)F,NC(C(=[OH+])OCF)C(F)(F)F,808
methylsulfonyl,CS(=O)(=O)C(N)C(=O)OCF,CS(=O)(=O)C(N)C(=[OH+])OCF,814
hydroxy,NC(O)C(=O)OCF,NC(O)C(=[OH+])OCF,820
carboxy,NC(C(=O)O)C(=O)OCF,NC(C(=O)O)C(=[OH+])OCF,821
mercapto,NC(S)C(=O)OCF,NC(S)C(=[OH+])OCF,825
methoxy,COC(N)C(=O)OCF,COC(N)C(=[OH+])OCF,832
H,NCC(=O)OCF,NCC(=[OH+])OCF,844
acetoxy,CC(=O)OC(N)C(=O)OCF,CC(=O)OC(N)C(=[OH+])OCF,847